Electron affinities of radicals (calculated, isolated molecules, 298.15 K, machine-learned potential, ±1.9 kJ/mol)

radical: anion; electron affinity (kJ/mol)
[NH]C(=O)CN=CCCO: [NH-]C(=O)CN=CCCO; 307
NC(=O)[CH]N=CCCO: NC(=O)[CH-]N=CCCO; 189
[CH2]C(=O)c1cocc1O: [CH2-]C(=O)c1cocc1O; 249
CC(=O)c1cocc1[O]: CC(=O)c1cocc1[O-]; 226
[C]#Cc1ncsn1: [C-]#Cc1ncsn1; 350
[O]C(=O)c1noc(O)n1: O=C([O-])c1noc(O)n1; 389
[O]c1nc(C(=O)O)no1: O=C(O)c1noc([O-])n1; 413
C=CC1C=CC([S])C=C1: C=CC1C=CC([S-])C=C1; 227
[NH]Cc1csc(S)n1: [NH-]Cc1csc(S)n1; 101
NCc1csc([S])n1: NCc1csc([S-])n1; 271
O=C[C](O)C(O)CO: O=C[C-](O)C(O)CO; 196
[O]C(C=O)C(O)CO: O=CC([O-])C(O)CO; 321
[O]C(CO)C(O)C=O: O=CC(O)C([O-])CO; 300
[O]CC(O)C(O)C=O: O=CC(O)C(O)C[O-]; 274
CC(C)CC(C[NH])=NO: CC(C)CC(C[NH-])=NO; 110
CC(C)CC(CN)=N[O]: CC(C)CC(CN)=N[O-]; 163
[S]c1ccnc(S)n1: [S-]c1ccnc(S)n1; 316
[S]c1nccc(S)n1: [S-]c1nccc(S)n1; 283
[C]#CC(O)C(O)C=O: [C-]#CC(O)C(O)C=O; 354
C#CC([O])C(O)C=O: C#CC([O-])C(O)C=O; 311
C#CC(O)[C](O)C=O: C#CC(O)[C-](O)C=O; 187
C#CC(O)C([O])C=O: C#CC(O)C([O-])C=O; 317
[O]CC(CO)CF: [O-]CC(CO)CF; 268